Reaction thermochemistry, computed (isolated molecules, 298.15 K, ±0.9 kcal/mol)

reaction: type, reaction enthalpy (kcal/mol)
COC=Cc1ccc(N)cc1 + C (methane) -> C=COC (methyl vinyl ether) + Cc1ccc(N)cc1: exchange of groups with methane, 5.6
COC=Cc1ccc(N)cc1 + [H][H] (hydrogen) -> COCCc1ccc(N)cc1: hydrogenation of the C=C bond, -23.8
COC=Cc1ccc(N)cc1 + O[N+](=O)[O-] (nitric acid) -> COC=Cc1ccc(N)c([N+](=O)[O-])c1 + O (water): nitration of the aromatic ring with nitric acid, -32.8
COC=Cc1ccc(N)cc1 + Cl (hydrogen chloride) -> COC(Cl)Cc1ccc(N)cc1: addition of hydrogen chloride to the C=C bond, -14.8
CSc1cccc(S(=O)(=O)NCNC(C)=O)c1 + C (methane) -> CC (ethane) + CSc1cccc(S(=O)(=O)NCNC=O)c1: exchange of groups with methane, 14.1
CSc1cccc(S(=O)(=O)NCNC(C)=O)c1 + ClCl (chlorine) -> CSc1cccc(S(=O)(=O)NCNC(=O)CCl)c1 + Cl (hydrogen chloride): chlorination of a saturated carbon, -24.0
CSc1cccc(S(=O)(=O)NCNC(C)=O)c1 + ClCl (chlorine) -> CSc1cccc(S(=O)(=O)NCNC(C)=O)c1Cl + Cl (hydrogen chloride): chlorination of the aromatic ring, -19.8
CSc1cccc(S(=O)(=O)NCNC(C)=O)c1 + O (water) -> CC(=O)O (acetic acid) + CSc1cccc(S(=O)(=O)NCN)c1: hydrolysis of the C(=O)-N bond, 10.2